Calculated tautomers (gas phase, 298.15 K, ±0.7 kcal/mol)

tautomer A,tautomer B,ΔH (A to B) (kcal/mol),ΔG (A to B) (kcal/mol)
CSCOC(O)=NCCO,CSCOC(=O)NCCO,-18.0,-18.6
C=C(O)COC(O)=NCc1ccccc1,CC(=O)COC(=O)NCc1ccccc1,-27.8,-28.7
CC(O)=COC(=O)NCc1ccccc1,CC(=O)COC(=O)NCc1ccccc1,-9.4,-9.2
CC(O)=COC(O)=NCc1ccccc1,CC(=O)COC(=O)NCc1ccccc1,-28.4,-29.0
CC(=O)COC(O)=NCc1ccccc1,CC(=O)COC(=O)NCc1ccccc1,-19.8,-19.5
COC(O)=CC(=O)CCc1ccccc1,COC(=O)CC(=O)CCc1ccccc1,-6.3,-8.4
COC(O)=CC(O)=CCc1ccccc1,COC(=O)CC(=O)CCc1ccccc1,-27.8,-29.2
COC(=O)C=C(O)CCc1ccccc1,COC(=O)CC(=O)CCc1ccccc1,3.1,1.5
COC(=O)CC(O)=CCc1ccccc1,COC(=O)CC(=O)CCc1ccccc1,-7.5,-8.4
CCC1C=C(O)N(C(F)(F)F)CC1,CCC1CCN(C(F)(F)F)C(=O)C1,-19.9,-19.9